# Bonds broken and formed, calculated (isolated molecules, 298.15 K, bond dissociation enthalpies in kcal/mol, from a machine-learned potential, ±0.5 kcal/mol)

NCNC(=O)NCN + hydrogen ([H][H]) → CNC(=O)NCN + ammonia (N): ΔH -13.3 kcal/mol
  broken: C-N in NCNC(=O)NCN 83.8, H-H in hydrogen ([H][H]) 104.1
  formed: C-H in CNC(=O)NCN 94.0, N-H in ammonia (N) 107.2

OCC=NCCO + ammonia (N) → NN=CCO + ethanol (CCO): ΔH 21.6 kcal/mol
  broken: N-C in OCC=NCCO 80.2, N-H in ammonia (N) 107.2
  formed: N-N in NN=CCO 63.9, C-H in ethanol (CCO) 101.9

C=CC=C(C=O)CN + ammonia (N) → C=CN + C=C(C=O)CN: ΔH 10.2 kcal/mol
  broken: C-C in C=CC=C(C=O)CN 116.8, N-H in ammonia (N) 107.2
  formed: C-N in C=CN 102.1, C-H in C=C(C=O)CN 111.7